Calculated effects of one substituent (isolated molecules)

Length of the C:C bond

{"substituent": "trifluoromethyl", "molecule": "CC(=O)c1nc(C(F)(F)F)co1", "length_of_the_c_c_bond_angstrom": 1.353}
{"substituent": "H", "molecule": "CC(=O)c1ncco1", "length_of_the_c_c_bond_angstrom": 1.353}
{"substituent": "hydroxymethyl", "molecule": "CC(=O)c1nc(CO)co1", "length_of_the_c_c_bond_angstrom": 1.354}
{"substituent": "fluoro", "molecule": "CC(=O)c1nc(F)co1", "length_of_the_c_c_bond_angstrom": 1.354}
{"substituent": "bromo", "molecule": "CC(=O)c1nc(Br)co1", "length_of_the_c_c_bond_angstrom": 1.355}
{"substituent": "chloro", "molecule": "CC(=O)c1nc(Cl)co1", "length_of_the_c_c_bond_angstrom": 1.355}
{"substituent": "aminomethyl", "molecule": "CC(=O)c1nc(CN)co1", "length_of_the_c_c_bond_angstrom": 1.355}
{"substituent": "carboxy", "molecule": "CC(=O)c1nc(C(=O)O)co1", "length_of_the_c_c_bond_angstrom": 1.358}
{"substituent": "acetamido", "molecule": "CC(=O)Nc1coc(C(C)=O)n1", "length_of_the_c_c_bond_angstrom": 1.360}
{"substituent": "methylthio", "molecule": "CSc1coc(C(C)=O)n1", "length_of_the_c_c_bond_angstrom": 1.361}
{"substituent": "methoxy", "molecule": "COc1coc(C(C)=O)n1", "length_of_the_c_c_bond_angstrom": 1.362}
{"substituent": "dimethylamino", "molecule": "CC(=O)c1nc(N(C)C)co1", "length_of_the_c_c_bond_angstrom": 1.366}

Length of the C=O bond

{"substituent": "acetyl", "molecule": "CC(=O)CC(=O)N(C)CCO", "length_of_the_c_o_bond_angstrom": 1.223}
{"substituent": "dimethylamino", "molecule": "CN(C)CC(=O)N(C)CCO", "length_of_the_c_o_bond_angstrom": 1.224}
{"substituent": "methylsulfonyl", "molecule": "CN(CCO)C(=O)CS(C)(=O)=O", "length_of_the_c_o_bond_angstrom": 1.227}
{"substituent": "benzyl", "molecule": "CN(CCO)C(=O)CCc1ccccc1", "length_of_the_c_o_bond_angstrom": 1.227}
{"substituent": "ethynyl", "molecule": "C#CCC(=O)N(C)CCO", "length_of_the_c_o_bond_angstrom": 1.228}
{"substituent": "bromo", "molecule": "CN(CCO)C(=O)CBr", "length_of_the_c_o_bond_angstrom": 1.229}
{"substituent": "allyl", "molecule": "C=CCCC(=O)N(C)CCO", "length_of_the_c_o_bond_angstrom": 1.229}
{"substituent": "ethyl", "molecule": "CCCC(=O)N(C)CCO", "length_of_the_c_o_bond_angstrom": 1.230}
{"substituent": "isopropyl", "molecule": "CC(C)CC(=O)N(C)CCO", "length_of_the_c_o_bond_angstrom": 1.231}
{"substituent": "cyclopropyl", "molecule": "CN(CCO)C(=O)CC1CC1", "length_of_the_c_o_bond_angstrom": 1.231}
{"substituent": "phenyl", "molecule": "CN(CCO)C(=O)Cc1ccccc1", "length_of_the_c_o_bond_angstrom": 1.231}
{"substituent": "hydroxymethyl", "molecule": "CN(CCO)C(=O)CCO", "length_of_the_c_o_bond_angstrom": 1.236}

Length of the S-S bond

{"substituent": "propynyl", "molecule": "CC#CCSSCS(C)(=O)=O", "length_of_the_s_s_bond_angstrom": 2.020}
{"substituent": "dimethylphosphino", "molecule": "CP(C)CSSCS(C)(=O)=O", "length_of_the_s_s_bond_angstrom": 2.028}
{"substituent": "carboxy", "molecule": "CS(=O)(=O)CSSCC(=O)O", "length_of_the_s_s_bond_angstrom": 2.028}
{"substituent": "hydroxymethyl", "molecule": "CS(=O)(=O)CSSCCO", "length_of_the_s_s_bond_angstrom": 2.028}
{"substituent": "H", "molecule": "CSSCS(C)(=O)=O", "length_of_the_s_s_bond_angstrom": 2.029}
{"substituent": "ethyl", "molecule": "CCCSSCS(C)(=O)=O", "length_of_the_s_s_bond_angstrom": 2.030}
{"substituent": "dihydroxyboryl", "molecule": "CS(=O)(=O)CSSCB(O)O", "length_of_the_s_s_bond_angstrom": 2.030}